**Calculated tautomers (isolated molecules, 298.15 K, from a machine-learned potential, ±0.6 kcal/mol)**

| tautomer A | tautomer B | ΔH (A to B) (kcal/mol) | ΔG (A to B) (kcal/mol) |
| --- | --- | --- | --- |
| CC(=O)NN1CCN(S(C)(=O)=O)CC1 | C=C(O)NN1CCN(S(C)(=O)=O)CC1 | 26.0 | 26.9 |
| CC(=O)NN1CCN(S(C)(=O)=O)CC1 | CC(O)=NN1CCN(S(C)(=O)=O)CC1 | 5.2 | 5.8 |